A relaxed molecule: computed positions (Å); atoms in no particular order

atom	x (Å)	y (Å)	z (Å)
H1	-0.500	-2.638	0.888
H2	2.750	1.074	-1.863
O3	2.584	-1.280	-0.251
C4	-1.691	0.644	1.145
O5	-0.269	-1.519	-1.751
C6	1.791	0.565	-1.929
C7	-1.396	-0.807	1.402
C8	-0.666	-1.602	0.621
C9	0.001	-1.180	-0.636
O10	-1.454	0.896	-0.224
H11	0.978	1.274	-2.054
H12	-2.731	0.856	1.393
O13	1.462	0.731	0.654
S14	1.589	-0.256	-0.386
H15	-1.481	1.852	-0.332
H16	1.795	-0.177	-2.720
H17	-1.816	-1.208	2.315
H18	-0.005	1.293	1.767
O19	-0.936	1.482	1.962

SMILES: CS(=O)(=O)C(=O)/C=C\C(O)O